Bond strengths, computed (gas phase, 298.15 K, from a machine-learned potential, ±0.6 kcal/mol)

Oc1cc2cccc(Cc3ccccc3)c2[nH]1:

bond: radicals formed, bond dissociation enthalpy (kcal/mol)
- C-H: Oc1[c]c2cccc(Cc3ccccc3)c2[nH]1 + hydrogen atom ([H]), 120.5
- C-O: hydroxyl radical ([OH]) + [c]1cc2cccc(Cc3ccccc3)c2[nH]1, 117.0
- C-H: Oc1cc2[c]ccc(Cc3ccccc3)c2[nH]1 + hydrogen atom ([H]), 113.2
- C-H: Oc1cc2cc[c]c(Cc3ccccc3)c2[nH]1 + hydrogen atom ([H]), 113.1
- C-H: Oc1cc2cccc(Cc3cc[c]cc3)c2[nH]1 + hydrogen atom ([H]), 112.9
- C-H: Oc1cc2c[c]cc(Cc3ccccc3)c2[nH]1 + hydrogen atom ([H]), 112.8
- C-H: Oc1cc2cccc(Cc3[c]cccc3)c2[nH]1 + hydrogen atom ([H]), 112.5
- C-H: Oc1cc2cccc(Cc3c[c]ccc3)c2[nH]1 + hydrogen atom ([H]), 112.5
- C-C: Oc1cc2ccc[c]c2[nH]1 + benzyl radical ([CH2]c1ccccc1), 93.8
- C-C: [CH2]c1cccc2cc(O)[nH]c12 + phenyl radical ([c]1ccccc1), 91.7
- C-H: Oc1cc2cccc([CH]c3ccccc3)c2[nH]1 + hydrogen atom ([H]), 84.0
- N-H: OC1=Cc2cccc(Cc3ccccc3)c2[N]1 + hydrogen atom ([H]), 83.8
- O-H: [O]c1cc2cccc(Cc3ccccc3)c2[nH]1 + hydrogen atom ([H]), 69.7

CN(C)N1CCC(Cc2ccccc2)CC1:

- C-H: CN(C)N1CCC(Cc2cc[c]cc2)CC1 + hydrogen atom ([H]), 112.9
- C-H: CN(C)N1CCC(Cc2c[c]ccc2)CC1 + hydrogen atom ([H]), 112.4
- C-H: CN(C)N1CCC(Cc2[c]cccc2)CC1 + hydrogen atom ([H]), 112.4
- C-C: [CH2]C1CCN(N(C)C)CC1 + phenyl radical ([c]1ccccc1), 103.6
- C-H: CN(C)N1C[CH]C(Cc2ccccc2)CC1 + hydrogen atom ([H]), 100.5
- C-H: CN(C)N1CC[C](Cc2ccccc2)CC1 + hydrogen atom ([H]), 97.9
- C-H: [CH2]N(C)N1CCC(Cc2ccccc2)CC1 + hydrogen atom ([H]), 92.5
- C-H: CN(C)N1[CH]CC(Cc2ccccc2)CC1 + hydrogen atom ([H]), 92.1
- C-H: CN(C)N1CCC([CH]c2ccccc2)CC1 + hydrogen atom ([H]), 88.6
- C-C: CN(C)N1CC[CH]CC1 + benzyl radical ([CH2]c1ccccc1), 77.8
- C-N: methyl radical ([CH3]) + C[N]N1CCC(Cc2ccccc2)CC1, 63.7
- N-N: C[N]C + c1ccc(CC2CC[N]CC2)cc1, 57.8